Isomers of C8H17NO2SSi, computed (isolated molecules, 298.15 K, ±0.2 kcal/mol)

| isomer | relative enthalpy (kcal/mol) |
| --- | --- |
| C[Si](C)(C)[C@H]1CCSC[C@H]1[N+](=O)[O-] | 1.4 |
| C[Si](C)(C)[C@H]1CCSC[C@@H]1[N+](=O)[O-] | 0.0 |